# Bond strengths (calculated, isolated molecules, 298.15 K, machine-learned potential, ±0.6 kcal/mol)

## CC(=O)NC(CC(F)(F)F)C(=O)NCC(C)(C)C

bond: radicals formed, bond dissociation enthalpy (kcal/mol)
C-C: CC(=O)N[CH]C(=O)NCC(C)(C)C + [CH2]C(F)(F)F, 78.7
C-C: [CH2]NC(=O)C(CC(F)(F)F)NC(C)=O + C[C](C)C (tert-butyl radical), 82.0
C-C: CC(=O)N[CH]CC(F)(F)F + CC(C)(C)CN[C]=O, 84.0
C-H: CC(=O)N[C](CC(F)(F)F)C(=O)NCC(C)(C)C + [H] (hydrogen atom), 87.6
C-C: C[C](C)CNC(=O)C(CC(F)(F)F)NC(C)=O + [CH3] (methyl radical), 88.9
C-C: [CH3] (methyl radical) + CC(C)(C)CNC(=O)C(CC(F)(F)F)N[C]=O, 91.4
C-N: CC([NH])=O + CC(C)(C)CNC(=O)[CH]CC(F)(F)F, 93.3
C-H: CC(=O)NC(CC(F)(F)F)C(=O)N[CH]C(C)(C)C + [H] (hydrogen atom), 94.2
C-N: C[C]=O (acetyl radical) + CC(C)(C)CNC(=O)C([NH])CC(F)(F)F, 97.5
C-H: [CH2]C(=O)NC(CC(F)(F)F)C(=O)NCC(C)(C)C + [H] (hydrogen atom), 98.5
C-C: [CH2]C(NC(C)=O)C(=O)NCC(C)(C)C + F[C](F)F, 100.9
C-N: CC(=O)NC(CC(F)(F)F)C([NH])=O + [CH2]C(C)(C)C, 101.7
C-H: [CH2]C(C)(C)CNC(=O)C(CC(F)(F)F)NC(C)=O + [H] (hydrogen atom), 102.3
C-H: CC(=O)NC([CH]C(F)(F)F)C(=O)NCC(C)(C)C + [H] (hydrogen atom), 102.6
C-N: CC(=O)NC([C]=O)CC(F)(F)F + CC(C)(C)C[NH], 102.9
N-H: CC(=O)[N]C(CC(F)(F)F)C(=O)NCC(C)(C)C + [H] (hydrogen atom), 107.5
N-H: CC(=O)NC(CC(F)(F)F)C(=O)[N]CC(C)(C)C + [H] (hydrogen atom), 111.4
C-F: CC(=O)NC(C[C](F)F)C(=O)NCC(C)(C)C + [F] (fluorine atom), 127.6

## CC(=O)NC(CO)C(=O)NCN(C)C

C-N: [CH2]NC(=O)C(CO)NC(C)=O + C[N]C, 76.0
C-C: CC(=O)N[CH]C(=O)NCN(C)C + [CH2]O, 79.3
C-N: C[N]CNC(=O)C(CO)NC(C)=O + [CH3] (methyl radical), 81.5
C-C: CC(=O)N[CH]CO + CN(C)CN[C]=O, 87.8
C-C: [CH3] (methyl radical) + CN(C)CNC(=O)C(CO)N[C]=O, 91.1
C-H: CC(=O)NC(CO)C(=O)N[CH]N(C)C + [H] (hydrogen atom), 91.9
C-H: [CH2]N(C)CNC(=O)C(CO)NC(C)=O + [H] (hydrogen atom), 92.9
C-H: CC(=O)N[C](CO)C(=O)NCN(C)C + [H] (hydrogen atom), 95.3
C-N: CC(=O)NC(CO)C([NH])=O + [CH2]N(C)C, 95.8
C-H: CC(=O)NC([CH]O)C(=O)NCN(C)C + [H] (hydrogen atom), 96.8
C-N: CC([NH])=O + CN(C)CNC(=O)[CH]CO, 97.9
C-H: [CH2]C(=O)NC(CO)C(=O)NCN(C)C + [H] (hydrogen atom), 98.4
C-O: [CH2]C(NC(C)=O)C(=O)NCN(C)C + [OH] (hydroxyl radical), 100.2
C-N: C[C]=O (acetyl radical) + CN(C)CNC(=O)C([NH])CO, 101.2
C-N: CC(=O)NC([C]=O)CO + CN(C)C[NH], 105.6
O-H: CC(=O)NC(C[O])C(=O)NCN(C)C + [H] (hydrogen atom), 110.2
N-H: CC(=O)[N]C(CO)C(=O)NCN(C)C + [H] (hydrogen atom), 112.0
N-H: CC(=O)NC(CO)C(=O)[N]CN(C)C + [H] (hydrogen atom), 113.6

## CC(=O)NCC(C#N)C(=O)NCC(C)(C)C

C-C: [CH2]NC(C)=O + CC(C)(C)CNC(=O)[CH]C#N, 75.8
C-C: CC(=O)NC[CH]C#N + CC(C)(C)CN[C]=O, 82.1
C-C: [CH2]NC(=O)C(C#N)CNC(C)=O + C[C](C)C (tert-butyl radical), 82.6
C-C: C[C](C)CNC(=O)C(C#N)CNC(C)=O + [CH3] (methyl radical), 88.6
C-H: CC(=O)NC[C](C#N)C(=O)NCC(C)(C)C + [H] (hydrogen atom), 89.0
C-C: [CH3] (methyl radical) + CC(C)(C)CNC(=O)C(C#N)CN[C]=O, 89.5
C-H: CC(=O)N[CH]C(C#N)C(=O)NCC(C)(C)C + [H] (hydrogen atom), 93.2
C-H: CC(=O)NCC(C#N)C(=O)N[CH]C(C)(C)C + [H] (hydrogen atom), 95.0
C-N: C[C]=O (acetyl radical) + CC(C)(C)CNC(=O)C(C#N)C[NH], 97.1
C-H: [CH2]C(=O)NCC(C#N)C(=O)NCC(C)(C)C + [H] (hydrogen atom), 98.3
C-N: CC([NH])=O + [CH2]C(C#N)C(=O)NCC(C)(C)C, 98.7
C-N: CC(=O)NCC(C#N)C([NH])=O + [CH2]C(C)(C)C, 100.4
C-N: CC(=O)NCC([C]=O)C#N + CC(C)(C)C[NH], 102.1
C-H: [CH2]C(C)(C)CNC(=O)C(C#N)CNC(C)=O + [H] (hydrogen atom), 102.1
N-H: CC(=O)NCC(C#N)C(=O)[N]CC(C)(C)C + [H] (hydrogen atom), 109.0
N-H: CC(=O)[N]CC(C#N)C(=O)NCC(C)(C)C + [H] (hydrogen atom), 109.3
C-C: CC(=O)NC[CH]C(=O)NCC(C)(C)C + [C]#N, 114.4